Conformers, computed (isolated molecules, atoms numbered as in the SMILES, hydrogens last, machine-learned potential, ±0.4 kJ/mol)

c1ccc(CS[C@H]2CCCCCNC2)cc1

conformer: shape | ΔE (kJ/mol)
1: C3-C4-C5-S6 68°; C4-C5-S6-C7 54°; C5-S6-C7-C8 67° | 0.00
2: C3-C4-C5-S6 -108°; C4-C5-S6-C7 63°; C5-S6-C7-C8 143° | 2.90
3: C3-C4-C5-S6 -63°; C4-C5-S6-C7 -53°; C5-S6-C7-C8 166° | 5.92
4: C3-C4-C5-S6 -66°; C4-C5-S6-C7 -49°; C5-S6-C7-C8 168° | 7.04
5: C3-C4-C5-S6 -84°; C4-C5-S6-C7 169°; C5-S6-C7-C8 -68° | 8.12

CC(=O)NCSCCc1ccccc1

1: C1-C2-N4-C5 173°; C2-N4-C5-S6 -86°; N4-C5-S6-C7 -98°; C5-S6-C7-C8 97°; S6-C7-C8-C9 -65° | 0.00
2: C1-C2-N4-C5 -179°; C2-N4-C5-S6 91°; N4-C5-S6-C7 43°; C5-S6-C7-C8 74°; S6-C7-C8-C9 -76° | 6.74
3: C1-C2-N4-C5 -174°; C2-N4-C5-S6 102°; N4-C5-S6-C7 -67°; C5-S6-C7-C8 -178°; S6-C7-C8-C9 66° | 7.60
4: C1-C2-N4-C5 -13°; C2-N4-C5-S6 -71°; N4-C5-S6-C7 -45°; C5-S6-C7-C8 -83°; S6-C7-C8-C9 65° | 7.63

CP(C)C(=N)CS

1: C1-P2-C4-N5 -77°; P2-C4-C6-S7 -80°; C4-C6-S7-H17 -60° | 0.00
2: C1-P2-C4-N5 17°; P2-C4-C6-S7 -63°; C4-C6-S7-H17 -64° | 0.74
3: C1-P2-C4-N5 10°; P2-C4-C6-S7 -74°; C4-C6-S7-H17 62° | 0.84
4: C1-P2-C4-N5 -103°; P2-C4-C6-S7 87°; C4-C6-S7-H17 60° | 1.53
5: C1-P2-C4-N5 -81°; P2-C4-C6-S7 -56°; C4-C6-S7-H17 76° | 3.49

COc1ccc(BCCl)cc1

1: C1-O2-C3-C4 0°; C5-C6-B7-C8 -180°; C6-B7-C8-Cl9 -96° | 0.00
2: C1-O2-C3-C4 0°; C5-C6-B7-C8 0°; C6-B7-C8-Cl9 -95° | 0.42
3: C1-O2-C3-C4 -179°; C5-C6-B7-C8 1°; C6-B7-C8-Cl9 -179° | 1.82
4: C1-O2-C3-C4 0°; C5-C6-B7-C8 0°; C6-B7-C8-Cl9 -179° | 2.55

Cc1cocc1C(=O)O

1: C5-C6-C7-O8 -179°; C6-C7-O9-H15 -180° | 0.00
2: C5-C6-C7-O8 0°; C6-C7-O9-H15 180° | 3.35
3: C5-C6-C7-O8 167°; C6-C7-O9-H15 -7° | 25.76
4: C5-C6-C7-O8 -1°; C6-C7-O9-H15 -1° | 26.80

NCc1cccc(Oc2csnn2)c1

1: H15-N1-C2-C3 -173°; N1-C2-C3-C4 -151°; C6-C7-O8-C9 -102°; C7-O8-C9-C10 3° | 0.00
2: H15-N1-C2-C3 -68°; N1-C2-C3-C4 -36°; C6-C7-O8-C9 -104°; C7-O8-C9-C10 7° | 0.54
3: H15-N1-C2-C3 57°; N1-C2-C3-C4 -92°; C6-C7-O8-C9 -72°; C7-O8-C9-C10 -9° | 1.62
4: H15-N1-C2-C3 58°; N1-C2-C3-C4 -89°; C6-C7-O8-C9 -108°; C7-O8-C9-C10 8° | 1.64
5: H15-N1-C2-C3 59°; N1-C2-C3-C4 89°; C6-C7-O8-C9 -107°; C7-O8-C9-C10 11° | 2.30